A distorted molecule, computed positions (Å) and forces (kcal/mol/Å, ±0.2). Atoms in the order of the SMILES, hydrogens last

**C=CCOCOCc1cccs1**

Energy above the relaxed shape: 7.3 kcal/mol

atom x y z Fx Fy Fz
C1 3.400 -0.634 0.298 -0.6 0.0 0.4
C2 2.394 -1.021 1.082 -1.2 0.1 0.1
C3 0.957 -0.897 0.690 1.6 24.0 5.3
O4 0.246 0.015 1.609 -27.1 -140.4 -5.1
C5 0.550 1.262 1.559 29.3 81.4 1.1
O6 0.235 1.876 0.340 -3.1 12.5 -11.5
C7 -1.156 1.872 0.033 3.3 0.6 0.4
C8 -1.565 0.717 -0.824 -0.6 -0.6 0.2
C9 -2.277 -0.393 -0.463 0.4 0.5 0.0
C10 -2.447 -1.316 -1.530 0.4 0.3 -0.6
C11 -1.853 -0.887 -2.684 -0.2 -0.5 -0.1
S12 -1.097 0.634 -2.477 0.1 0.1 0.2
H13 4.431 -0.750 0.601 -0.4 0.1 0.0
H14 3.209 -0.196 -0.673 0.0 0.0 0.0
H15 2.595 -1.446 2.058 0.1 -0.1 0.1
H16 0.464 -1.867 0.712 -6.0 6.3 7.5
H17 0.870 -0.490 -0.320 0.2 -1.3 0.9
H18 1.622 1.420 1.684 4.0 9.4 -0.6
H19 -0.010 1.721 2.377 1.2 8.3 1.0
H20 -1.746 1.853 0.953 -0.3 -0.2 0.4
H21 -1.349 2.813 -0.480 -0.5 0.0 0.0
H22 -2.642 -0.547 0.541 -0.3 0.1 0.2
H23 -2.981 -2.249 -1.447 -0.2 -0.5 0.0
H24 -1.823 -1.382 -3.640 0.0 0.0 0.0